## Calculated geometry and vibrations of CC(=O)OC/C=N\CC(F)(F)F, C6H8F3NO2 (isolated molecules, Å, at the energy minimum)

20
C6H8F3NO2
H -1.994 -3.412 -1.249
F 0.864 2.347 1.697
H -0.262 -3.821 -1.112
O 0.350 -1.836 0.394
H -0.153 0.020 1.170
H -1.296 -3.922 0.305
H 2.112 -0.341 -0.918
C 1.294 0.204 -0.450
F 1.285 3.857 0.222
C -0.126 2.074 -0.430
C -0.817 -1.941 -0.278
C 0.706 -0.491 0.750
F -0.673 3.743 1.114
C -1.117 -3.369 -0.615
H -0.923 1.455 -0.017
C 0.348 3.014 0.651
H 1.473 -0.595 1.514
H -0.545 2.693 -1.220
N 0.980 1.313 -0.983
O -1.508 -0.992 -0.544

Frequencies (harmonic, cm-1): 34, 41, 52, 64, 85, 94, 182, 231, 305, 322, 386, 410, 435, 506, 540, 551, 586, 615, 661, 690, 816, 860, 906, 982, 991, 1010, 1048, 1074, 1079, 1130, 1185, 1195, 1269, 1295, 1304, 1313, 1379, 1406, 1412, 1428, 1479, 1482, 1488, 1525, 1722, 1800, 3069, 3071, 3099, 3108, 3132, 3145, 3171, 3185
Zero-point energy: 3.989 eV
Entropy at 298.15 K (vibrations below 60 cm^-1 counted as 60): 468.7 J/(mol K)
Rotational constants (GHz): 2.229, 0.427, 0.414